Bonds broken and formed, calculated (gas phase, 298.15 K, bond dissociation enthalpies in kcal/mol, machine-learned potential, ±0.5 kcal/mol)

NC(=O)c1cc[nH]c1Cl + Cl → NC(=O)c1c(Cl)c[nH]c1Cl + [H][H]
Broken: C-H in NC(=O)c1cc[nH]c1Cl 120.3, Cl-H in Cl 103.0
Formed: C-Cl in NC(=O)c1c(Cl)c[nH]c1Cl 100.1, H-H in [H][H] 104.1
ΔH = 223.3 - 204.2 = 19.1 kcal/mol

CC(=O)OC1CCCC(C=O)N1 + OO → CC(=O)OO + O=CC1CCCC(O)N1
Broken: O-C in CC(=O)OC1CCCC(C=O)N1 89.6, O-O in OO 50.1
Formed: O-O in CC(=O)OO 45.8, C-O in O=CC1CCCC(O)N1 94.9
ΔH = 139.7 - 140.7 = -1.0 kcal/mol